Computed enthalpies of isomers (isolated molecules, 298.15 K)

**C12H13NO (±0.01 eV)**

{"isomer": "C(=C\\C1CC1)/C=N/Oc1ccccc1", "enthalpy_above_the_lowest_of_these_ev": 0.000}
{"isomer": "C(/C=C/C1CC1)=N/Oc1ccccc1", "enthalpy_above_the_lowest_of_these_ev": 0.028}
{"isomer": "C(=C/C1CC1)/C=N/Oc1ccccc1", "enthalpy_above_the_lowest_of_these_ev": 0.062}
{"isomer": "C(=C/C1CC1)/C=N\\Oc1ccccc1", "enthalpy_above_the_lowest_of_these_ev": 0.097}

**C9H8BrNO (±0.02 eV)**

{"isomer": "NC(=O)c1cccc(/C=C/Br)c1", "enthalpy_above_the_lowest_of_these_ev": 0.000}
{"isomer": "O=C1N[C@@H](c2ccccc2)[C@@H]1Br", "enthalpy_above_the_lowest_of_these_ev": 0.417}
{"isomer": "N#Cc1ccc(COCBr)cc1", "enthalpy_above_the_lowest_of_these_ev": 0.745}

**C8H10OS (±0.009 eV)**

{"isomer": "C=C[C@@H](C#CC)S/C=C\\O", "enthalpy_above_the_lowest_of_these_ev": 0.000}
{"isomer": "C=C[C@@H](C#CC)S/C=C/O", "enthalpy_above_the_lowest_of_these_ev": 0.218}